## Electron affinities of radicals, calculated (gas phase, 298.15 K, ±0.5 kcal/mol)

radical: anion | electron affinity (kcal/mol)
[NH]CCC(=O)C=CCO: [NH-]CCC(=O)C=CCO | 30.2
NC[CH]C(=O)C=CCO: NC[CH-]C(=O)C=CCO | 59.7
NCCC(=O)C=CC[O]: NCCC(=O)C=CC[O-] | 56.0